Conformers (calculated, isolated molecules, atoms numbered as in the SMILES, hydrogens last, ±0.1 kcal/mol)

C=C[C@H](N/C=C/CO)c1ccncc1:

conformer: shape, energy above the lowest (kcal/mol)
1: C1-C2-C3-N4 -118°; C2-C3-N4-C5 163°; C3-N4-C5-C6 16°; C5-C6-C7-O8 117°; C6-C7-O8-H24 -50°, 0.00
2: C1-C2-C3-N4 15°; C2-C3-N4-C5 165°; C3-N4-C5-C6 13°; C5-C6-C7-O8 -116°; C6-C7-O8-H24 48°, 0.93
3: C1-C2-C3-N4 -12°; C2-C3-N4-C5 172°; C3-N4-C5-C6 -11°; C5-C6-C7-O8 -119°; C6-C7-O8-H24 46°, 1.16
4: C1-C2-C3-N4 -13°; C2-C3-N4-C5 171°; C3-N4-C5-C6 -8°; C5-C6-C7-O8 114°; C6-C7-O8-H24 -50°, 1.25
5: C1-C2-C3-N4 -123°; C2-C3-N4-C5 64°; C3-N4-C5-C6 145°; C5-C6-C7-O8 -114°; C6-C7-O8-H24 50°, 1.55

C=C[C@H](N/C=C/COC)B(O)O:

1: C1-C2-C3-N4 14°; C2-C3-N4-C5 170°; C3-N4-C5-C6 -142°; C5-C6-C7-O8 -118°; C6-C7-O8-C9 71°, 0.00
2: C1-C2-C3-N4 -3°; C2-C3-N4-C5 -66°; C3-N4-C5-C6 -10°; C5-C6-C7-O8 -115°; C6-C7-O8-C9 -177°, 0.43
3: C1-C2-C3-N4 -143°; C2-C3-N4-C5 -63°; C3-N4-C5-C6 -15°; C5-C6-C7-O8 -116°; C6-C7-O8-C9 -174°, 0.99
4: C1-C2-C3-N4 14°; C2-C3-N4-C5 70°; C3-N4-C5-C6 8°; C5-C6-C7-O8 114°; C6-C7-O8-C9 175°, 2.96

C=C[C@H](N/C=C\COC)B(O)O:

1: C1-C2-C3-N4 -139°; C2-C3-N4-C5 69°; C3-N4-C5-C6 163°; C5-C6-C7-O8 -44°; C6-C7-O8-C9 -66°; hydrogen bond N4-H···O8 2.14 Å, 0.00
2: C1-C2-C3-N4 -138°; C2-C3-N4-C5 75°; C3-N4-C5-C6 156°; C5-C6-C7-O8 -104°; C6-C7-O8-C9 69°; hydrogen bond N4-H···O12 2.28 Å, 1.20
3: C1-C2-C3-N4 -120°; C2-C3-N4-C5 -18°; C3-N4-C5-C6 -141°; C5-C6-C7-O8 54°; C6-C7-O8-C9 179°; hydrogen bond O11-H···O8 1.86 Å, 1.60

C=C[C@H](N/C=C/COC)C(=O)O:

1: C1-C2-C3-N4 -128°; C2-C3-N4-C5 85°; C3-N4-C5-C6 -13°; C5-C6-C7-O8 116°; C6-C7-O8-C9 -68°, 0.00
2: C1-C2-C3-N4 11°; C2-C3-N4-C5 163°; C3-N4-C5-C6 17°; C5-C6-C7-O8 4°; C6-C7-O8-C9 -179°, 1.17
3: C1-C2-C3-N4 -126°; C2-C3-N4-C5 162°; C3-N4-C5-C6 17°; C5-C6-C7-O8 3°; C6-C7-O8-C9 -178°, 1.29
4: C1-C2-C3-N4 -130°; C2-C3-N4-C5 87°; C3-N4-C5-C6 -17°; C5-C6-C7-O8 14°; C6-C7-O8-C9 80°, 1.97
5: C1-C2-C3-N4 1°; C2-C3-N4-C5 85°; C3-N4-C5-C6 -16°; C5-C6-C7-O8 101°; C6-C7-O8-C9 65°, 2.33